## Enthalpies of isomers, calculated (isolated molecules, 298.15 K)

### C4H7BO4 (±0.8 kJ/mol)

| isomer | relative enthalpy (kJ/mol) |
| --- | --- |
| O=C(/C=C\O)CB(O)O | 0 |
| O=C(/C=C/O)CB(O)O | 33 |

### C7H9N3 (±1.9 kJ/mol)

| isomer | relative enthalpy (kJ/mol) |
| --- | --- |
| c1ncc2c(n1)NCCC2 | 0 |
| C=CCc1nccc(N)n1 | 49 |
| c1cc2c(cn1)NCNC2 | 65 |
| N#C[C@H]1CCC[C@H](C#N)N1 | 87 |
| CC(C)c1cc(C#N)n[nH]1 | 87 |
| CC(C)c1cc(C#N)[nH]n1 | 89 |
| c1cc2c(nn1)NCCC2 | 104 |
| c1nnc2c(n1)CCCC2 | 109 |
| Nc1ccc(C2CC2)nn1 | 178 |
| C1C[C@H]2c3n[nH]nc3C[C@@H]12 | 199 |
| CC#Cc1cc(CN)[nH]n1 | 227 |
| C#CN1CCN(C#N)CC1 | 313 |

### C10H15N3 (±1 kJ/mol)

| isomer | relative enthalpy (kJ/mol) |
| --- | --- |
| c1nc2c([nH]1)CC[C@H]1NCC[C@@H]1C2 | 0 |
| c1nc2c([nH]1)CC[C@H]1NCC[C@H]1C2 | 2 |

### C7H12OS (±0.8 kJ/mol)

| isomer | relative enthalpy (kJ/mol) |
| --- | --- |
| C1CO[C@H]2SCC[C@H]2C1 | 0 |
| C1CO[C@H]2SCC[C@@H]2C1 | 12 |